# Calculated isomers (isolated molecules, 298.15 K)

## C6H8O (±0.17 kcal/mol)

| isomer | ΔH relative to the lowest isomer listed (kcal/mol) |
| --- | --- |
| C=C[C@@H]1C[C@H]1C=O | 0.0 |
| C=C[C@@H]1C[C@@H]1C=O | 1.1 |

## C5H13FN2 (±0.4 kcal/mol)

| isomer | ΔH relative to the lowest isomer listed (kcal/mol) |
| --- | --- |
| CN(C)[C@@H](N)CCF | 0.0 |
| CN(C)C[C@@H](N)CF | 1.4 |

## C3H6N2OSi (±0.17 kcal/mol)

| isomer | ΔH relative to the lowest isomer listed (kcal/mol) |
| --- | --- |
| N#C/C(C[SiH3])=N/O | 0.0 |
| N#C/C(C[SiH3])=N\O | 1.2 |

## C5H7PS (±0.3 kcal/mol)

| isomer | ΔH relative to the lowest isomer listed (kcal/mol) |
| --- | --- |
| C[P@@H]c1cccs1 | 0.0 |
| PCc1cccs1 | 5.1 |